# Calculated bond strengths of BrCNc1cccc(C2CC2)c1 (gas phase, 298.15 K, from a machine-learned potential, ±0.5 kcal/mol)

bond: radicals formed | bond dissociation enthalpy (kcal/mol)
- C-Br: bromine atom, [Br] + [CH2]Nc1cccc(C2CC2)c1 | 65.3
- C-N: [CH2]Br + [NH]c1cccc(C2CC2)c1 | 76.4
- C-N: [NH]CBr + [c]1cccc(C2CC2)c1 | 103.6
- C-C: BrCNc1c[c]ccc1 + [CH]1CC1 | 112.8
- C-H: Br[CH]Nc1cccc(C2CC2)c1 + hydrogen atom, [H] | 96.0
- N-H: BrC[N]c1cccc(C2CC2)c1 + hydrogen atom, [H] | 91.6
- C-H: BrCNc1[c]ccc(C2CC2)c1 + hydrogen atom, [H] | 113.3
- C-H: BrCNc1c[c]cc(C2CC2)c1 + hydrogen atom, [H] | 112.3
- C-H: BrCNc1cc[c]c(C2CC2)c1 + hydrogen atom, [H] | 113.0
- C-H: BrCNc1cccc([C]2CC2)c1 + hydrogen atom, [H] | 97.5
- C-H: BrCNc1cccc(C2[CH]C2)c1 + hydrogen atom, [H] | 107.8
- C-H: BrCNc1[c]c(C2CC2)ccc1 + hydrogen atom, [H] | 111.8